# Electron affinities of radicals (calculated, isolated molecules, 298.15 K, machine-learned potential, ±2 kJ/mol)

radical,anion,electron affinity (kJ/mol)
O=C([N]S)Nc1ccco1,O=C([N-]S)Nc1ccco1,232.1
O=C(N[S])Nc1ccco1,O=C(N[S-])Nc1ccco1,233.2
O=C([N]c1ccco1)NS,O=C([N-]c1ccco1)NS,239.1
O=C([N]c1ccco1)Nc1ccccc1,O=C([N-]c1ccco1)Nc1ccccc1,240.0
O=C([N]c1ccccc1)Nc1ccco1,O=C([N-]c1ccccc1)Nc1ccco1,275.9
O=C([N][SiH3])NC1CC1,O=C([N-][SiH3])NC1CC1,301.6